# Reaction thermochemistry, calculated (isolated molecules, 298.15 K, from a machine-learned potential, ±0.7 kcal/mol)

reaction: heat of reaction (kcal/mol)
CC(=O)OCC(=O)N(C)CBr + water, O -> CC(=O)OCC(=O)O + CNCBr: 2.2
CC(=O)OCC(=O)N(C)CBr + water, O -> acetic acid, CC(=O)O + CN(CBr)C(=O)CO: 0.4